## Conformers (calculated, gas phase, atoms numbered as in the SMILES, hydrogens last, machine-learned potential, ±0.1 kcal/mol)

### CC(=O)O[C@](N)(O)C[S@@](C)=O

conformer	shape	energy above the lowest (kcal/mol)
1	C1-C2-O4-C5 177°; C2-O4-C5-N6 172°; O4-C5-N6-H15 66°; O4-C5-O7-H17 -55°; O4-C5-C8-S9 -46°; hydrogen bond N6-H···O11 2.11 Å; hydrogen bond O7-H···O3 1.95 Å	0.00
2	C1-C2-O4-C5 177°; C2-O4-C5-N6 -55°; O4-C5-N6-H15 -69°; O4-C5-O7-H17 -160°; O4-C5-C8-S9 178°; hydrogen bond N6-H···O3 2.22 Å; hydrogen bond O7-H···O11 1.83 Å	0.56
3	C1-C2-O4-C5 173°; C2-O4-C5-N6 -55°; O4-C5-N6-H15 -158°; O4-C5-O7-H17 -80°; O4-C5-C8-S9 66°; hydrogen bond N6-H···O3 2.27 Å; hydrogen bond O7-H···O11 1.77 Å	2.26
4	C1-C2-O4-C5 177°; C2-O4-C5-N6 -57°; O4-C5-N6-H15 59°; O4-C5-O7-H17 80°; O4-C5-C8-S9 177°; hydrogen bond N6-H···O3 2.16 Å; hydrogen bond N6-H···O11 2.03 Å	2.94
5	C1-C2-O4-C5 -169°; C2-O4-C5-N6 -64°; O4-C5-N6-H15 -176°; O4-C5-O7-H17 67°; O4-C5-C8-S9 47°; hydrogen bond N6-H···O3 2.14 Å	3.04

### CN(C)c1cccc(CP(C)C)c1

conformer	shape	energy above the lowest (kcal/mol)
1	C1-N2-C4-C5 -20°; C7-C8-C9-P10 -90°; C8-C9-P10-C11 51°	0.00
2	C1-N2-C4-C5 164°; C7-C8-C9-P10 -105°; C8-C9-P10-C11 170°	0.17
3	C1-N2-C4-C5 18°; C7-C8-C9-P10 106°; C8-C9-P10-C11 -169°	0.22
4	C1-N2-C4-C5 0°; C7-C8-C9-P10 92°; C8-C9-P10-C11 55°	0.37
5	C1-N2-C4-C5 162°; C7-C8-C9-P10 -75°; C8-C9-P10-C11 -70°	0.41

### CC(C)(C)C[P@H]C#N

conformer	shape	energy above the lowest (kcal/mol)
1	C1-C2-C5-P6 177°; C2-C5-P6-C7 -92°	0.00
2	C1-C2-C5-P6 -57°; C2-C5-P6-C7 -178°	0.12
3	C1-C2-C5-P6 -56°; C2-C5-P6-C7 76°	0.85